## Dissociation curves, computed (gas phase, molecules kept rigid in the shapes that they have in contact, zero with the same shapes far apart, from a machine-learned potential, ±0.4 kJ/mol)

### C1O[C@@H]1[C@@H]1CS1 and c1ccncc1 (pyridine), S···C

| distance (Å) | interaction energy (kJ/mol) |
| --- | --- |
| 3.47 | -14 |
| 3.67 | -22 |
| 3.87 | -24 |
| 4.07 | -22 |
| 4.27 | -20 |
| 4.57 | -16 |
| 4.87 | -12 |
| 5.37 | -8 |
| 5.87 | -5 |
| 6.87 | -2 |
| 7.87 | -1 |
| 9.87 | 0 |

### NCN and O (water), N···H

| distance (Å) | interaction energy (kJ/mol) |
| --- | --- |
| 1.53 | -13 |
| 1.73 | -32 |
| 1.93 | -36 |
| 2.13 | -34 |
| 2.33 | -29 |
| 2.63 | -22 |
| 2.93 | -16 |
| 3.43 | -9 |
| 3.93 | -5 |
| 4.93 | -2 |
| 5.93 | -1 |
| 7.93 | 0 |

### CC/C=N/O and C1CCOC1 (tetrahydrofuran), H···O

| distance (Å) | interaction energy (kJ/mol) |
| --- | --- |
| 1.81 | -8 |
| 2.01 | -18 |
| 2.21 | -20 |
| 2.41 | -19 |
| 2.61 | -16 |
| 2.91 | -12 |
| 3.21 | -9 |
| 3.71 | -5 |
| 4.21 | -3 |
| 5.21 | -1 |
| 6.21 | -1 |
| 8.21 | 0 |

### N#C[C@@H](N)CBr and CF (fluoromethane), N···C

| distance (Å) | interaction energy (kJ/mol) |
| --- | --- |
| 3.00 | -17 |
| 3.20 | -24 |
| 3.40 | -26 |
| 3.60 | -25 |
| 3.80 | -22 |
| 4.10 | -18 |
| 4.40 | -14 |
| 4.90 | -10 |
| 5.40 | -6 |
| 6.40 | -3 |
| 7.40 | -2 |
| 9.40 | -1 |

### C#CCC(=N)S and N#Cc1ccccc1 (benzonitrile), S···C

| distance (Å) | interaction energy (kJ/mol) |
| --- | --- |
| 3.19 | -13 |
| 3.39 | -22 |
| 3.59 | -24 |
| 3.79 | -23 |
| 3.99 | -20 |
| 4.29 | -16 |
| 4.59 | -12 |
| 5.09 | -7 |
| 5.59 | -4 |
| 6.59 | -1 |
| 7.59 | 0 |
| 9.59 | 0 |

### C=C (ethylene) and c1ccc2ccccc2c1 (naphthalene), C···C

| distance (Å) | interaction energy (kJ/mol) |
| --- | --- |
| 3.25 | -6 |
| 3.45 | -13 |
| 3.65 | -14 |
| 3.85 | -13 |
| 4.05 | -12 |
| 4.35 | -9 |
| 4.65 | -7 |
| 5.15 | -4 |
| 5.65 | -2 |
| 6.65 | -1 |
| 7.65 | 0 |
| 9.65 | 0 |